Calculated bonds broken and formed (gas phase, 298.15 K, bond dissociation enthalpies in kJ/mol, from a machine-learned potential, ±2 kJ/mol)

N#Cc1cc(O)no1 + water, O → hydrogen peroxide, OO + N#Cc1ccno1: ΔH 286 kJ/mol
  broken: O-C in N#Cc1cc(O)no1 494, O-H in water, O 496
  formed: O-O in hydrogen peroxide, OO 210, C-H in N#Cc1ccno1 494

NC(=O)c1cc(-c2ccccc2)no1 + bromine, BrBr → bromobenzene, Brc1ccccc1 + NC(=O)c1cc(Br)no1: ΔH 20 kJ/mol
  broken: C-C in NC(=O)c1cc(-c2ccccc2)no1 519, Br-Br in bromine, BrBr 192
  formed: C-Br in bromobenzene, Brc1ccccc1 343, C-Br in NC(=O)c1cc(Br)no1 348

NC(=O)c1cc(C(F)(F)F)on1 + hydrogen peroxide, OO → NC(=O)O + Oc1cc(C(F)(F)F)on1: ΔH -295 kJ/mol
  broken: C-C in NC(=O)c1cc(C(F)(F)F)on1 446, O-O in hydrogen peroxide, OO 210
  formed: C-O in NC(=O)O 457, C-O in Oc1cc(C(F)(F)F)on1 494

NC(=O)c1cc(C2CC2)no1 + hydrogen sulfide, S → Sc1cc(C2CC2)no1 + formamide, NC=O: ΔH 48 kJ/mol
  broken: C-C in NC(=O)c1cc(C2CC2)no1 448, S-H in hydrogen sulfide, S 380
  formed: C-S in Sc1cc(C2CC2)no1 387, C-H in formamide, NC=O 393

NC(=O)c1cc(Cc2ccccc2)no1 + water, O → Oc1cc(Cc2ccccc2)no1 + formamide, NC=O: ΔH 54 kJ/mol
  broken: C-C in NC(=O)c1cc(Cc2ccccc2)no1 447, O-H in water, O 496
  formed: C-O in Oc1cc(Cc2ccccc2)no1 496, C-H in formamide, NC=O 393